Enthalpies of homolysis, computed (gas phase, 298.15 K, some bonds left out, from a machine-learned potential, ±0.5 kcal/mol):

C[Si](C)(C)C(CC(F)(F)F)=NO

bond	radicals formed	enthalpy of homolysis (kcal/mol)
C-F	C[Si](C)(C)C(C[C](F)F)=NO + [F]	127.5
C-H	[CH2][Si](C)(C)C(CC(F)(F)F)=NO + [H]	101.0
C-Si	C[Si](C)C + ON=[C]CC(F)(F)F	97.1
C-Si	[CH3] + C[Si](C)C(CC(F)(F)F)=NO	91.7
C-H	C[Si](C)(C)C([CH]C(F)(F)F)=NO + [H]	90.5
C-C	[CH2]C(=NO)[Si](C)(C)C + F[C](F)F	85.9
O-H	C[Si](C)(C)C(CC(F)(F)F)=N[O] + [H]	81.4
N-O	C[Si](C)(C)C(=[N])CC(F)(F)F + [OH]	58.9

C[Si](C)(C)C(CS(C)(=O)=O)=NO

bond	radicals formed	enthalpy of homolysis (kcal/mol)
C-H	[CH2]S(=O)(=O)CC(=NO)[Si](C)(C)C + [H]	104.6
C-H	[CH2][Si](C)(C)C(CS(C)(=O)=O)=NO + [H]	101.3
C-Si	C[Si](C)C + CS(=O)(=O)C[C]=NO	100.8
C-H	C[Si](C)(C)C([CH]S(C)(=O)=O)=NO + [H]	93.4
C-Si	[CH3] + C[Si](C)C(CS(C)(=O)=O)=NO	91.8
O-H	C[Si](C)(C)C(CS(C)(=O)=O)=N[O] + [H]	82.1
C-S	C[Si](C)(C)C(C[S](=O)=O)=NO + [CH3]	73.4
C-S	[CH2]C(=NO)[Si](C)(C)C + C[S](=O)=O	60.3
N-O	C[Si](C)(C)C(=[N])CS(C)(=O)=O + [OH]	59.4

C[Si](C)(C)CC(C#N)=NO

bond	radicals formed	enthalpy of homolysis (kcal/mol)
C-C	C[Si](C)(C)C[C]=NO + [C]#N	122.6
C-H	[CH2][Si](C)(C)CC(C#N)=NO + [H]	101.8
C-C	[CH2][Si](C)(C)C + N#C[C]=NO	98.6
C-Si	[CH3] + C[Si](C)CC(C#N)=NO	93.0
C-H	C[Si](C)(C)[CH]C(C#N)=NO + [H]	89.6
O-H	C[Si](C)(C)CC(C#N)=N[O] + [H]	85.3
C-Si	C[Si](C)C + [CH2]C(C#N)=NO	81.4
N-O	C[Si](C)(C)CC(=[N])C#N + [OH]	65.9

Cc1ccc(CC(=NO)B(O)O)cc1

bond	radicals formed	enthalpy of homolysis (kcal/mol)
B-O	Cc1ccc(CC([B]O)=NO)cc1 + [OH]	152.6
O-H	Cc1ccc(CC(=NO)B([O])O)cc1 + [H]	116.8
C-H	Cc1c[c]c(CC(=NO)B(O)O)cc1 + [H]	113.0
C-B	Cc1ccc(C[C]=NO)cc1 + O[B]O	112.5
C-H	Cc1[c]cc(CC(=NO)B(O)O)cc1 + [H]	112.2
C-C	[CH3] + ON=C(Cc1cc[c]cc1)B(O)O	103.2
C-C	Cc1cc[c]cc1 + [CH2]C(=NO)B(O)O	89.8
C-H	[CH2]c1ccc(CC(=NO)B(O)O)cc1 + [H]	89.2
C-H	Cc1ccc([CH]C(=NO)B(O)O)cc1 + [H]	84.6
O-H	Cc1ccc(CC(=N[O])B(O)O)cc1 + [H]	82.7
N-O	Cc1ccc(CC(=[N])B(O)O)cc1 + [OH]	61.9

Cc1ccc(CC=NO)cc1

bond	radicals formed	enthalpy of homolysis (kcal/mol)
C-H	Cc1c[c]c(CC=NO)cc1 + [H]	112.6
C-H	Cc1[c]cc(CC=NO)cc1 + [H]	112.5
C-H	Cc1ccc(C[C]=NO)cc1 + [H]	105.0
C-C	[CH3] + ON=CCc1cc[c]cc1	103.4
C-H	[CH2]c1ccc(CC=NO)cc1 + [H]	89.4
C-C	Cc1cc[c]cc1 + [CH2]C=NO	88.6
C-C	[CH2]c1ccc(C)cc1 + [CH]=NO	84.7
O-H	Cc1ccc(CC=N[O])cc1 + [H]	84.5
C-H	Cc1ccc([CH]C=NO)cc1 + [H]	79.3
N-O	Cc1ccc(CC=[N])cc1 + [OH]	61.7

N#CC(Cc1ccc(C(F)(F)F)cc1)=NO

bond	radicals formed	enthalpy of homolysis (kcal/mol)
C-C	[C]#N + ON=[C]Cc1ccc(C(F)(F)F)cc1	122.3
C-F	N#CC(Cc1ccc([C](F)F)cc1)=NO + [F]	119.0
C-H	N#CC(Cc1c[c]c(C(F)(F)F)cc1)=NO + [H]	114.3
C-H	N#CC(Cc1[c]cc(C(F)(F)F)cc1)=NO + [H]	113.7
C-C	N#CC(Cc1cc[c]cc1)=NO + F[C](F)F	110.5
C-C	[CH2]C(C#N)=NO + FC(F)(F)c1cc[c]cc1	89.5
O-H	N#CC(Cc1ccc(C(F)(F)F)cc1)=N[O] + [H]	85.1
C-C	N#C[C]=NO + [CH2]c1ccc(C(F)(F)F)cc1	84.2
C-H	N#CC([CH]c1ccc(C(F)(F)F)cc1)=NO + [H]	81.4
N-O	[N]=C(C#N)Cc1ccc(C(F)(F)F)cc1 + [OH]	65.3

N#CCC(C=O)=NO

bond	radicals formed	enthalpy of homolysis (kcal/mol)
C-C	[C]#N + [CH2]C(C=O)=NO	105.0
C-H	N#CCC([C]=O)=NO + [H]	93.8
C-C	N#CC[C]=NO + [CH]=O	92.0
C-C	[CH2]C#N + O=C[C]=NO	90.5
C-H	N#C[CH]C(C=O)=NO + [H]	85.6
O-H	N#CCC(C=O)=N[O] + [H]	84.3
N-O	[N]=C(C=O)CC#N + [OH]	66.1

N#CCC(CC(F)F)=NO

bond	radicals formed	enthalpy of homolysis (kcal/mol)
C-F	N#CCC(C[CH]F)=NO + [F]	121.2
C-C	[C]#N + [CH2]C(CC(F)F)=NO	105.7
C-H	N#CCC(C[C](F)F)=NO + [H]	102.8
C-C	N#CC[C]=NO + [CH2]C(F)F	101.1
C-H	N#CCC([CH]C(F)F)=NO + [H]	91.3
C-C	[CH2]C#N + ON=[C]CC(F)F	89.4
O-H	N#CCC(CC(F)F)=N[O] + [H]	86.9
C-H	N#C[CH]C(CC(F)F)=NO + [H]	84.8
C-C	[CH2]C(CC#N)=NO + F[CH]F	81.1
N-O	[N]=C(CC#N)CC(F)F + [OH]	64.6